## Interaction energies (computed, gas phase, molecules kept rigid in the shapes that they have in contact, zero with the same shapes far apart, from a machine-learned potential, ±0.004 eV)

### C[C@@H](N)C#N and C=O, N···C

| distance (Å) | interaction energy (eV) |
| --- | --- |
| 2.90 | -0.181 |
| 3.10 | -0.262 |
| 3.30 | -0.282 |
| 3.50 | -0.270 |
| 3.70 | -0.244 |
| 4.00 | -0.198 |
| 4.30 | -0.156 |
| 4.80 | -0.102 |
| 5.30 | -0.067 |
| 6.30 | -0.031 |
| 7.30 | -0.017 |
| 9.30 | -0.006 |

### CS and CC(=O)O, S···H

| distance (Å) | interaction energy (eV) |
| --- | --- |
| 1.91 | -0.113 |
| 2.11 | -0.266 |
| 2.31 | -0.301 |
| 2.51 | -0.282 |
| 2.71 | -0.245 |
| 3.01 | -0.185 |
| 3.31 | -0.135 |
| 3.81 | -0.079 |
| 4.31 | -0.047 |
| 5.31 | -0.019 |
| 6.31 | -0.008 |
| 8.31 | -0.002 |

### [SiH3]CC1CC1 and N#Cc1ccccc1, Si···C

| distance (Å) | interaction energy (eV) |
| --- | --- |
| 3.28 | -0.087 |
| 3.48 | -0.163 |
| 3.68 | -0.181 |
| 3.88 | -0.171 |
| 4.08 | -0.149 |
| 4.38 | -0.114 |
| 4.68 | -0.083 |
| 5.18 | -0.048 |
| 5.68 | -0.028 |
| 6.68 | -0.011 |
| 7.68 | -0.004 |
| 9.68 | -0.001 |

### CC#CCC=O and CC(=O)O, O···H

| distance (Å) | interaction energy (eV) |
| --- | --- |
| 1.38 | -0.092 |
| 1.58 | -0.376 |
| 1.78 | -0.436 |
| 1.98 | -0.404 |
| 2.18 | -0.344 |
| 2.48 | -0.254 |
| 2.78 | -0.183 |
| 3.28 | -0.108 |
| 3.78 | -0.067 |
| 4.78 | -0.029 |
| 5.78 | -0.015 |
| 7.78 | -0.006 |

### CSSCCCl and CC(N)=O, S···H

| distance (Å) | interaction energy (eV) |
| --- | --- |
| 2.21 | -0.230 |
| 2.41 | -0.365 |
| 2.61 | -0.397 |
| 2.81 | -0.378 |
| 3.01 | -0.337 |
| 3.31 | -0.266 |
| 3.61 | -0.202 |
| 4.11 | -0.122 |
| 4.61 | -0.074 |
| 5.61 | -0.027 |
| 6.61 | -0.011 |
| 8.61 | -0.002 |

### CC#CBr and CC(=O)O, Br···O

| distance (Å) | interaction energy (eV) |
| --- | --- |
| 3.43 | -0.114 |
| 3.63 | -0.169 |
| 3.83 | -0.183 |
| 4.03 | -0.175 |
| 4.23 | -0.157 |
| 4.53 | -0.126 |
| 4.83 | -0.098 |
| 5.33 | -0.063 |
| 5.83 | -0.040 |
| 6.83 | -0.017 |
| 7.83 | -0.009 |
| 9.83 | -0.003 |